## Calculated electron affinities of radicals (gas phase, 298.15 K, ±1.9 kJ/mol)

| radical | anion | electron affinity (kJ/mol) |
| --- | --- | --- |
| CC(C)([S])CC=O | CC(C)([S-])CC=O | 245 |
| CC(C)(S)[CH]C=O | CC(C)(S)[CH-]C=O | 206 |
| [CH2]C(=O)c1cocc1F | [CH2-]C(=O)c1cocc1F | 209 |
| CC(C)(Cl)C[O] | CC(C)(Cl)C[O-] | 224 |
| CCC=NC[O] | CCC=NC[O-] | 215 |
| C=CC[C]1CCCC1=O | C=CC[C-]1CCCC1=O | 163 |
| C=CCC1CC[CH]C1=O | C=CCC1CC[CH-]C1=O | 176 |
| [CH2]C(=O)n1cccn1 | [CH2-]C(=O)n1cccn1 | 220 |
| C[N]C1CCC1 | C[N-]C1CCC1 | 77 |
| COCC=CB([O])O | COCC=CB([O-])O | 291 |